Conformers (calculated, gas phase, atoms numbered as in the SMILES, hydrogens last, from a machine-learned potential, ±0.004 eV):

FC(F)(F)[C@@]1(/N=N/[C@H]2CC[C@H]3CCCCC[C@@H]3C2)CN1

| conformer | shape | energy above the lowest (eV) |
| --- | --- | --- |
| 1 | F1-C2-C5-N6 -56°; C2-C5-N6-N7 -155°; N6-N7-C8-C9 115° | 0.000 |
| 2 | F1-C2-C5-N6 63°; C2-C5-N6-N7 -155°; N6-N7-C8-C9 121° | 0.015 |
| 3 | F1-C2-C5-N6 178°; C2-C5-N6-N7 171°; N6-N7-C8-C9 125° | 0.145 |

C[Si](C)(C)n1cc(CO)cn1

| conformer | shape | energy above the lowest (eV) |
| --- | --- | --- |
| 1 | C1-Si2-N5-C6 117°; C6-C7-C8-O9 116°; C7-C8-O9-H24 -47° | 0.000 |
| 2 | C1-Si2-N5-C6 -2°; C6-C7-C8-O9 5°; C7-C8-O9-H24 -176° | 0.051 |
| 3 | C1-Si2-N5-C6 1°; C6-C7-C8-O9 -57°; C7-C8-O9-H24 175° | 0.065 |
| 4 | C1-Si2-N5-C6 175°; C6-C7-C8-O9 4°; C7-C8-O9-H24 -178° | 0.101 |

O=CC/C=C\c1ccco1

| conformer | shape | energy above the lowest (eV) |
| --- | --- | --- |
| 1 | O1-C2-C3-C4 -1°; C2-C3-C4-C5 -179°; C4-C5-C6-C7 180° | 0.000 |
| 2 | O1-C2-C3-C4 126°; C2-C3-C4-C5 85°; C4-C5-C6-C7 175° | 0.003 |
| 3 | O1-C2-C3-C4 123°; C2-C3-C4-C5 -89°; C4-C5-C6-C7 19° | 0.013 |
| 4 | O1-C2-C3-C4 0°; C2-C3-C4-C5 -177°; C4-C5-C6-C7 -4° | 0.026 |
| 5 | O1-C2-C3-C4 0°; C2-C3-C4-C5 -98°; C4-C5-C6-C7 -175° | 0.044 |

COc1cc(N)nc(OC)n1

| conformer | shape | energy above the lowest (eV) |
| --- | --- | --- |
| 1 | C1-O2-C3-C4 -180°; C4-C5-N6-H16 22°; N7-C8-O9-C10 0° | 0.000 |
| 2 | C1-O2-C3-C4 180°; C4-C5-N6-H16 22°; N7-C8-O9-C10 180° | 0.020 |

COCCC(O)(O)[S@@](C)=O

| conformer | shape | energy above the lowest (eV) |
| --- | --- | --- |
| 1 | C1-O2-C3-C4 -176°; O2-C3-C4-C5 64°; C3-C4-C5-O6 59°; C4-C5-O6-H18 86°; C4-C5-O7-H19 35°; hydrogen bond O6-H···O10 1.95 Å; hydrogen bond O7-H···O2 1.86 Å | 0.000 |
| 2 | C1-O2-C3-C4 177°; O2-C3-C4-C5 -65°; C3-C4-C5-O6 176°; C4-C5-O6-H18 84°; C4-C5-O7-H19 -15°; hydrogen bond O6-H···O10 1.97 Å; hydrogen bond O7-H···O2 1.83 Å | 0.047 |
| 3 | C1-O2-C3-C4 -176°; O2-C3-C4-C5 62°; C3-C4-C5-O6 58°; C4-C5-O6-H18 157°; C4-C5-O7-H19 43°; hydrogen bond O6-H···O10 1.99 Å; hydrogen bond O7-H···O2 1.89 Å | 0.086 |
| 4 | C1-O2-C3-C4 -161°; O2-C3-C4-C5 56°; C3-C4-C5-O6 176°; C4-C5-O6-H18 140°; C4-C5-O7-H19 38°; hydrogen bond O7-H···O2 1.81 Å | 0.104 |
| 5 | C1-O2-C3-C4 179°; O2-C3-C4-C5 -180°; C3-C4-C5-O6 59°; C4-C5-O6-H18 180°; C4-C5-O7-H19 -161°; hydrogen bond O7-H···O10 2.01 Å | 0.128 |

C[C@@H]1CCC[C@H](OC(F)(F)F)C1

| conformer | shape | energy above the lowest (eV) |
| --- | --- | --- |
| 1 | C5-C6-O7-C8 132°; C6-O7-C8-F9 177°; C1 on C2 equatorial; O7 on C6 equatorial | 0.000 |
| 2 | C5-C6-O7-C8 -42°; C6-O7-C8-F9 74°; C1 on C2 equatorial; O7 on C6 equatorial | 0.124 |
| 3 | C5-C6-O7-C8 138°; C6-O7-C8-F9 177° | 0.285 |
| 4 | C5-C6-O7-C8 95°; C6-O7-C8-F9 65° | 0.292 |
| 5 | C5-C6-O7-C8 142°; C6-O7-C8-F9 179° | 0.299 |